**Electron affinities of radicals, computed (isolated molecules, 298.15 K, machine-learned potential, ±2 kJ/mol)**

radical	anion	electron affinity (kJ/mol)
NCC(C[S])C(F)(F)F	NCC(C[S-])C(F)(F)F	245.0